**Bonds broken and formed (computed, isolated molecules, 298.15 K, bond dissociation enthalpies in kJ/mol, machine-learned potential, ±2 kJ/mol)**

CS(=O)(=O)c1cc(C(F)(F)F)n[nH]1 + [H][H] (hydrogen) → CS(=O)(=O)c1ccn[nH]1 + FC(F)F (fluoroform)
Broken: C-C in CS(=O)(=O)c1cc(C(F)(F)F)n[nH]1 473, H-H in [H][H] (hydrogen) 435
Formed: C-H in CS(=O)(=O)c1ccn[nH]1 494, C-H in FC(F)F (fluoroform) 446
ΔH = 908 - 940 = -32 kJ/mol